Deprotonation enthalpies, computed (gas phase, 298.15 K, machine-learned potential, ±2 kJ/mol):

CC(=O)Oc1ccc2cc(C#N)oc2c1

ion formed: atom | deprotonation enthalpy (kJ/mol)
[CH2-]C(=O)Oc1ccc2cc(C#N)oc2c1: C | 1477

N#CCC1C=CC(CO)C=C1

N#CCC1C=CC(C[O-])C=C1: O | 1509
N#C[CH-]C1C=CC(CO)C=C1: C | 1526

CON1CCOC(S)C1

CON1CCOC([S-])C1: S | 1450

CCc1cccc(NCC(=O)OC)c1

CCc1cccc([N-]CC(=O)OC)c1: N | 1511
CCc1cccc(N[CH-]C(=O)OC)c1: C | 1515

C=Cc1cccc(CCOC(C)=O)c1

C=Cc1cccc(CCOC([CH2-])=O)c1: C | 1533

CC(=O)c1cccc(NC(=O)CCl)c1

CC(=O)c1cccc([N-]C(=O)CCl)c1: N | 1414
CC(=O)c1cccc(NC(=O)[CH-]Cl)c1: C | 1478
[CH2-]C(=O)c1cccc(NC(=O)CCl)c1: C | 1497